Conformers, calculated (gas phase, atoms numbered as in the SMILES, hydrogens last, ±0.004 eV)

OB(O)c1ccc(Oc2cc[nH]c2)nc1

conformer: shape | energy above the lowest (eV)
1: H16-O1-B2-O3 -179°; O1-B2-O3-H17 1°; O1-B2-C4-C5 4°; C6-C7-O8-C9 176°; C7-O8-C9-C10 -71° | 0.000
2: H16-O1-B2-O3 180°; O1-B2-O3-H17 0°; O1-B2-C4-C5 -179°; C6-C7-O8-C9 -6°; C7-O8-C9-C10 -77° | 0.008
3: H16-O1-B2-O3 0°; O1-B2-O3-H17 0°; O1-B2-C4-C5 1°; C6-C7-O8-C9 178°; C7-O8-C9-C10 -174° | 0.029
4: H16-O1-B2-O3 -174°; O1-B2-O3-H17 -174°; O1-B2-C4-C5 26°; C6-C7-O8-C9 -179°; C7-O8-C9-C10 177° | 0.084
5: H16-O1-B2-O3 0°; O1-B2-O3-H17 0°; O1-B2-C4-C5 -180°; C6-C7-O8-C9 -10°; C7-O8-C9-C10 -75° | 0.103

O/N=C/[C@]12CCC[C@H]1[C@@H](/C=N/CNc1cccc(Br)c1)S[C@@H](Cl)S2

1: H25-O1-N2-C3 180°; N2-C3-C4-C5 125°; C8-C9-C10-N11 -113°; C10-N11-C12-N13 -9°; N11-C12-N13-C14 -63°; C3 on C4 axial; C5 on C4 equatorial; C7 on C8 axial; C10 on C9 equatorial; Cl23 on C22 equatorial | 0.000
2: H25-O1-N2-C3 -178°; N2-C3-C4-C5 -134°; C8-C9-C10-N11 -108°; C10-N11-C12-N13 -11°; N11-C12-N13-C14 -60°; C3 on C4 axial; C5 on C4 equatorial; C7 on C8 axial; C10 on C9 equatorial; Cl23 on C22 equatorial | 0.014
3: H25-O1-N2-C3 179°; N2-C3-C4-C5 126°; C8-C9-C10-N11 -8°; C10-N11-C12-N13 -4°; N11-C12-N13-C14 -73°; C3 on C4 axial; C5 on C4 equatorial; C7 on C8 axial; C10 on C9 equatorial; Cl23 on C22 equatorial | 0.038
4: H25-O1-N2-C3 178°; N2-C3-C4-C5 127°; C8-C9-C10-N11 -5°; C10-N11-C12-N13 -117°; N11-C12-N13-C14 -56°; C3 on C4 axial; C5 on C4 equatorial; C7 on C8 axial; C10 on C9 equatorial; Cl23 on C22 equatorial | 0.059
5: H25-O1-N2-C3 180°; N2-C3-C4-C5 127°; C8-C9-C10-N11 -109°; C10-N11-C12-N13 -126°; N11-C12-N13-C14 -168°; C3 on C4 axial; C5 on C4 equatorial; C7 on C8 axial; C10 on C9 equatorial; Cl23 on C22 equatorial | 0.171

O/N=C/[C@]12CCC[C@H]1[C@@H](/C=N\CNc1cccc(Br)c1)S[C@@H](Cl)S2

1: H25-O1-N2-C3 175°; N2-C3-C4-C5 124°; C8-C9-C10-N11 -118°; C10-N11-C12-N13 134°; N11-C12-N13-C14 -66°; C3 on C4 axial; C5 on C4 equatorial; C7 on C8 axial; C10 on C9 equatorial; Cl23 on C22 equatorial | 0.000
2: H25-O1-N2-C3 174°; N2-C3-C4-C5 117°; C8-C9-C10-N11 -91°; C10-N11-C12-N13 168°; N11-C12-N13-C14 175°; C3 on C4 axial; C5 on C4 equatorial; C7 on C8 axial; C10 on C9 equatorial; Cl23 on C22 equatorial | 0.037
3: H25-O1-N2-C3 173°; N2-C3-C4-C5 117°; C8-C9-C10-N11 -94°; C10-N11-C12-N13 174°; N11-C12-N13-C14 -163°; C3 on C4 axial; C5 on C4 equatorial; C7 on C8 axial; C10 on C9 equatorial; Cl23 on C22 equatorial | 0.046
4: H25-O1-N2-C3 -178°; N2-C3-C4-C5 123°; C8-C9-C10-N11 -92°; C10-N11-C12-N13 -78°; N11-C12-N13-C14 -177°; C3 on C4 axial; C5 on C4 equatorial; C7 on C8 axial; C10 on C9 equatorial; Cl23 on C22 equatorial | 0.049
5: H25-O1-N2-C3 177°; N2-C3-C4-C5 120°; C8-C9-C10-N11 -96°; C10-N11-C12-N13 168°; N11-C12-N13-C14 168°; C3 on C4 axial; C5 on C4 equatorial; C7 on C8 axial; C10 on C9 equatorial; Cl23 on C22 equatorial | 0.142

O/N=C/[C@]12CCC[C@@H]1[C@H](/C=N\CNc1cccc(Br)c1)S[C@@H](Cl)S2

1: H25-O1-N2-C3 178°; N2-C3-C4-C5 11°; C8-C9-C10-N11 128°; C10-N11-C12-N13 -77°; N11-C12-N13-C14 -169° | 0.000
2: H25-O1-N2-C3 180°; N2-C3-C4-C5 91°; C8-C9-C10-N11 86°; C10-N11-C12-N13 139°; N11-C12-N13-C14 166° | 0.049
3: H25-O1-N2-C3 -178°; N2-C3-C4-C5 -125°; C8-C9-C10-N11 123°; C10-N11-C12-N13 -73°; N11-C12-N13-C14 -172°; C3 on C4 axial; C5 on C4 equatorial; C7 on C8 equatorial; C10 on C9 axial; Cl23 on C22 equatorial | 0.061
4: H25-O1-N2-C3 -180°; N2-C3-C4-C5 140°; C8-C9-C10-N11 162°; C10-N11-C12-N13 -158°; N11-C12-N13-C14 -165°; C3 on C4 axial; C5 on C4 equatorial; C7 on C8 equatorial; C10 on C9 axial; Cl23 on C22 equatorial | 0.103